Reaction energies (calculated, isolated molecules, 298.15 K, from a machine-learned potential, ±3 kJ/mol)

reaction: type; heat of reaction (kJ/mol); ΔG (kJ/mol)
- CC(=O)NCNC(=O)c1cccc(C(F)(F)F)c1 + methane (C) ⇌ CC(=O)NCNC=O + Cc1cccc(C(F)(F)F)c1: exchange of groups with methane; 34; 18
- CC(=O)NCNC(=O)c1cccc(C(F)(F)F)c1 + chlorine (ClCl) ⇌ CC(=O)NCNC(=O)c1cc(C(F)(F)F)ccc1Cl + hydrogen chloride (Cl): chlorination of the aromatic ring; -107; -104
- CC(=O)NCNC(=O)c1cccc(C(F)(F)F)c1 + chlorine (ClCl) ⇌ O=C(CCl)NCNC(=O)c1cccc(C(F)(F)F)c1 + hydrogen chloride (Cl): chlorination of a saturated carbon; -109; -103
- CC(CCS)c1ccccc1 + chlorine (ClCl) ⇌ SCCC(CCl)c1ccccc1 + hydrogen chloride (Cl): chlorination of a saturated carbon; -120; -118
- CC(CCS)c1ccccc1 + nitric acid (O[N+](=O)[O-]) ⇌ CC(CCS)c1ccc([N+](=O)[O-])cc1 + water (O): nitration of the aromatic ring with nitric acid; -128; -122
- CC(CCS)c1ccccc1 + chlorine (ClCl) ⇌ CC(CCS)c1ccc(Cl)cc1 + hydrogen chloride (Cl): chlorination of the aromatic ring; -123; -120
- CC(CCS)c1ccccc1 + chlorine (ClCl) ⇌ CC(CCS)c1ccccc1Cl + hydrogen chloride (Cl): chlorination of the aromatic ring; -123; -119
- FC(F)C1C=CCC1 + hydrogen chloride (Cl) ⇌ FC(F)C1CCC(Cl)C1: addition of hydrogen chloride to the C=C bond; -62; -15
- FC(F)C1C=CCC1 + hydrogen ([H][H]) ⇌ difluoromethylcyclopentane (FC(F)C1CCCC1): hydrogenation of the C=C bond; -111; -76
- FC(F)C1C=CCC1 + chlorine (ClCl) ⇌ FC(F)C1(Cl)C=CCC1 + hydrogen chloride (Cl): chlorination of a saturated carbon; -124; -120
- FC(F)C1C=CCC1 + hydrogen bromide (Br) ⇌ FC(F)C1CCC(Br)C1: addition of hydrogen bromide to the C=C bond; -69; -23
- CNC1CCC(OC)C1 + chlorine (ClCl) ⇌ CNC1(Cl)CCC(OC)C1 + hydrogen chloride (Cl): chlorination of a saturated carbon; -159; -156
- CNC1CCC(OC)C1 + chlorine (ClCl) ⇌ CNC1CC(OC)CC1Cl + hydrogen chloride (Cl): chlorination of a saturated carbon; -134; -132